## Bonds broken and formed, calculated (isolated molecules, 298.15 K, bond dissociation enthalpies in kJ/mol, machine-learned potential, ±2 kJ/mol)

CCC(Cl)CC(C)=O + hydrogen bromide (Br) → CCC(Cl)CBr + acetaldehyde (CC=O)
Broken: C-C in CCC(Cl)CC(C)=O 348.1, Br-H in hydrogen bromide (Br) 364.7
Formed: C-Br in CCC(Cl)CBr 294.4, C-H in acetaldehyde (CC=O) 372.9
ΔH = 712.8 - 667.3 = 45.5 kJ/mol

CCC(Cl)CCO + bromine (BrBr) → OCCBr + CCC(Cl)Br
Broken: C-C in CCC(Cl)CCO 373.9, Br-Br in bromine (BrBr) 192.5
Formed: C-Br in OCCBr 302.7, C-Br in CCC(Cl)Br 274.9
ΔH = 566.4 - 577.6 = -11.2 kJ/mol

CCC(Cl)CCc1ccc(F)cc1 + chloromethane (CCl) → CCC(C)Cl + Fc1ccc(CCCl)cc1
Broken: C-C in CCC(Cl)CCc1ccc(F)cc1 376.6, C-Cl in chloromethane (CCl) 349.7
Formed: C-C in CCC(C)Cl 372.4, C-Cl in Fc1ccc(CCCl)cc1 356.8
ΔH = 726.3 - 729.2 = -2.9 kJ/mol